Conformers, computed (gas phase, atoms numbered as in the SMILES, hydrogens last, ±0.1 kcal/mol)

O[C@@H](c1ccccc1OC(F)(F)F)n1cccn1

conformer  shape                                                                                                                          relative energy (kcal/mol)
1          H19-O1-C2-C3 -180°; O1-C2-C3-C4 19°; C7-C8-O9-C10 59°; C8-O9-C10-F11 -74°; O1-C2-N14-C15 -91°                                  0.00
2          H19-O1-C2-C3 -177°; O1-C2-C3-C4 15°; C7-C8-O9-C10 12°; C8-O9-C10-F11 55°; O1-C2-N14-C15 -100°                                  0.09
3          H19-O1-C2-C3 -177°; O1-C2-C3-C4 15°; C7-C8-O9-C10 1°; C8-O9-C10-F11 -61°; O1-C2-N14-C15 -99°                                   0.14
4          H19-O1-C2-C3 -91°; O1-C2-C3-C4 22°; C7-C8-O9-C10 -76°; C8-O9-C10-F11 67°; O1-C2-N14-C15 145°; hydrogen bond O1-H···N18 2.09 Å  0.91
5          H19-O1-C2-C3 -84°; O1-C2-C3-C4 15°; C7-C8-O9-C10 17°; C8-O9-C10-F11 53°; O1-C2-N14-C15 129°; hydrogen bond O1-H···N18 2.22 Å   1.01

N#CC(O)(O)Cc1ccncc1

conformer  shape                                                                     relative energy (kcal/mol)
1          C2-C3-O4-H13 171°; C2-C3-O5-H14 65°; C2-C3-C6-C7 -172°; C3-C6-C7-C8 94°   0.00
2          C2-C3-O4-H13 -57°; C2-C3-O5-H14 -178°; C2-C3-C6-C7 -58°; C3-C6-C7-C8 95°  1.35
3          C2-C3-O4-H13 178°; C2-C3-O5-H14 59°; C2-C3-C6-C7 -63°; C3-C6-C7-C8 -94°   1.67
4          C2-C3-O4-H13 49°; C2-C3-O5-H14 -52°; C2-C3-C6-C7 180°; C3-C6-C7-C8 90°    2.86

CC(=O)[C@@H]1CCCN[C@@H]1Cl

conformer  shape                                                    relative energy (kcal/mol)
1          C1-C2-C4-C5 174°; C2 on C4 equatorial; Cl10 on C9 axial  0.00
2          C1-C2-C4-C5 12°; C2 on C4 equatorial; Cl10 on C9 axial   0.47

CC(=O)N[C@@H](O)C(=O)OCS(C)(=O)=O

conformer  shape                                                                                                                         relative energy (kcal/mol)
1          C1-C2-N4-C5 -172°; C2-N4-C5-O6 -72°; N4-C5-O6-H20 74°; N4-C5-C7-O8 -135°; C5-C7-O9-C10 -176°                                  0.00
2          C1-C2-N4-C5 176°; C2-N4-C5-O6 -68°; N4-C5-O6-H20 74°; N4-C5-C7-O8 42°; C5-C7-O9-C10 -176°                                     2.36
3          C1-C2-N4-C5 -179°; C2-N4-C5-O6 59°; N4-C5-O6-H20 -61°; N4-C5-C7-O8 8°; C5-C7-O9-C10 170°; hydrogen bond O6-H···O3 2.11 Å      2.58
4          C1-C2-N4-C5 171°; C2-N4-C5-O6 -80°; N4-C5-O6-H20 111°; N4-C5-C7-O8 -132°; C5-C7-O9-C10 -175°; hydrogen bond O6-H···O8 2.11 Å  3.26
5          C1-C2-N4-C5 179°; C2-N4-C5-O6 62°; N4-C5-O6-H20 -64°; N4-C5-C7-O8 -5°; C5-C7-O9-C10 -179°; hydrogen bond O6-H···O3 2.17 Å     3.30

CC(C)COC(=O)[C@@H](N)S(C)(=O)=O

conformer  shape                                                                                    relative energy (kcal/mol)
1          C1-C2-C4-O5 58°; C2-C4-O5-C6 83°; C4-O5-C6-O7 3°; O5-C6-C8-N9 -20°; C6-C8-N9-H24 50°     0.00
2          C1-C2-C4-O5 -68°; C2-C4-O5-C6 102°; C4-O5-C6-O7 0°; O5-C6-C8-N9 -22°; C6-C8-N9-H24 172°  0.49

CC(C)[C@H]1C[C@@](Cl)(NC(=O)[C@@H]2CCCC[C@@H]3CCC[C@@H]32)C1

conformer  shape                                                                      relative energy (kcal/mol)
1          C1-C2-C4-C5 66°; C5-C6-N8-C9 -55°; C6-N8-C9-O10 16°; N8-C9-C11-C12 -150°   0.00
2          C1-C2-C4-C5 66°; C5-C6-N8-C9 -54°; C6-N8-C9-O10 15°; N8-C9-C11-C12 -158°   0.86
3          C1-C2-C4-C5 67°; C5-C6-N8-C9 53°; C6-N8-C9-O10 3°; N8-C9-C11-C12 -156°     1.87
4          C1-C2-C4-C5 -52°; C5-C6-N8-C9 -54°; C6-N8-C9-O10 15°; N8-C9-C11-C12 -155°  2.39
5          C1-C2-C4-C5 -174°; C5-C6-N8-C9 57°; C6-N8-C9-O10 -5°; N8-C9-C11-C12 28°    2.45